**Tautomeric equilibria, calculated (gas phase, 298.15 K, ±1.2 kJ/mol)**

| tautomer A | tautomer B | ΔH (A to B) (kJ/mol) | ΔG (A to B) (kJ/mol) | B at equilibrium (%) |
| --- | --- | --- | --- | --- |
| OC=CC=CF | O=CCC=CF | -16.9 | -18.6 | >99 |